# Proton affinities (calculated, isolated molecules, 298.15 K, machine-learned potential, ±2 kJ/mol)

## NC(=O)c1cccc([N+](=O)[O-])n1

ion formed: atom | proton affinity (kJ/mol)
NC(=O)c1cccc([N+](=O)[O-])[nH+]1: N | 859
NC(=[OH+])c1cccc([N+](=O)[O-])n1: O | 854

## CCc1csc(S(C)(=O)=O)n1

CCc1csc(S(C)(=O)=O)[nH+]1: N | 895
CCc1csc(S(C)(=O)=[OH+])n1: O | 822

## CC(=O)c1nc(C(N)=O)cc(C(N)=O)n1

CC(=O)c1nc(C(N)=O)cc(C(N)=O)[nH+]1: N | 895
CC(=O)c1nc(C(N)=O)cc(C(N)=[OH+])n1: O | 866
CC(=[OH+])c1nc(C(N)=O)cc(C(N)=O)n1: O | 828

## C#CCOC(=O)NCC=O

C#CCOC(=[OH+])NCC=O: O | 868

## NCN1CCOC(Cc2ccccc2)C1

NC[NH+]1CCOC(Cc2ccccc2)C1: N | 988
[NH3+]CN1CCOC(Cc2ccccc2)C1: N | 955